# Vibrations, calculated (gas phase, harmonic)

## C[P@@](CC(F)(F)CO)[C@H](NC#N)c1nscc1CCO, C11H16F2N3O2PS

Vibrational wavenumbers, cm⁻¹: 22, 31, 44, 49, 58, 78, 95, 112, 116, 124, 130, 149, 175, 198, 207, 219, 240, 258, 263, 279, 297, 324, 339, 348, 366, 378, 389, 439, 459, 484, 527, 531, 556, 583, 590, 640, 691, 714, 726, 736, 793, 802, 814, 831, 836, 852, 877, 899, 914, 923, 967, 1028, 1036, 1058, 1085, 1088, 1108, 1134, 1139, 1145, 1173, 1199, 1209, 1248, 1251, 1255, 1291, 1311, 1313, 1323, 1328, 1332, 1344, 1404, 1442, 1446, 1460, 1471, 1476, 1482, 1490, 1502, 1516, 1534, 1566, 2272, 3008, 3032, 3044, 3046, 3050, 3052, 3098, 3106, 3112, 3112, 3118, 3136, 3235, 3555, 3809, 3854
Zero-point energy: 719.5 kJ/mol
Entropy at 298.15 K (vibrations below 60 cm^-1 counted as 60): 650.5 J/(mol K)
Rotational constants (GHz): 0.394, 0.195, 0.172

## CSc1cnnc2ccncc12, C8H7N3S

Vibrational wavenumbers, cm⁻¹: 69, 92, 145, 162, 176, 212, 268, 383, 414, 442, 480, 532, 557, 579, 680, 706, 724, 818, 832, 848, 876, 933, 956, 980, 995, 1000, 1011, 1051, 1064, 1156, 1216, 1255, 1288, 1310, 1359, 1374, 1409, 1468, 1474, 1491, 1500, 1560, 1597, 1644, 3054, 3151, 3154, 3171, 3196, 3209, 3220
Zero-point energy: 366.3 kJ/mol
Entropy at 298.15 K (vibrations below 60 cm^-1 counted as 60): 414.6 J/(mol K)
Rotational constants (GHz): 1.295, 0.765, 0.512

## CON[C@@H](CO)C(=O)O, C4H9NO4

Vibrational wavenumbers, cm⁻¹: 50, 65, 87, 112, 173, 219, 239, 301, 364, 436, 491, 523, 541, 613, 645, 762, 863, 909, 945, 1004, 1074, 1085, 1140, 1155, 1184, 1193, 1225, 1240, 1294, 1341, 1373, 1408, 1441, 1465, 1478, 1492, 1514, 1522, 1814, 3020, 3025, 3034, 3097, 3136, 3143, 3485, 3772, 3773
Zero-point energy: 384.4 kJ/mol
Entropy at 298.15 K (vibrations below 60 cm^-1 counted as 60): 414.6 J/(mol K)
Rotational constants (GHz): 2.584, 1.080, 0.891